Relaxed molecules, computed positions (Å). Atoms in the order of the SMILES, hydrogens last

CSC/C(O)=C/C(F)F

C4=C6 Z: O5 and C7 on the same side

17
CSC/C(O)=C/C(F)F
C -1.482 1.636 1.236
S -0.253 0.924 2.344
C 0.059 -0.628 1.469
C 0.634 -0.399 0.104
O 1.664 0.482 0.040
C 0.195 -1.031 -0.987
C 0.776 -0.809 -2.330
F 1.273 -1.975 -2.834
F -0.196 -0.408 -3.201
H -1.078 1.759 0.233
H -2.370 1.009 1.203
H -1.744 2.610 1.640
H 0.782 -1.159 2.091
H -0.849 -1.222 1.405
H 1.628 1.026 0.840
H -0.608 -1.748 -0.908
H 1.570 -0.067 -2.344

CC#CC[C@@](N)(C#N)CCl

19
CC#CC[C@@](N)(C#N)CCl
C 0.171 -0.206 3.654
C -0.248 0.031 2.277
C -0.619 0.221 1.145
C -1.024 0.428 -0.242
C 0.070 -0.012 -1.235
N 1.267 0.763 -0.980
C 0.281 -1.475 -1.092
N 0.458 -2.611 -0.968
C -0.435 0.289 -2.642
Cl 0.755 -0.159 -3.884
H -0.348 0.467 4.332
H -0.049 -1.230 3.949
H 1.242 -0.043 3.765
H -1.941 -0.126 -0.450
H -1.213 1.487 -0.421
H 1.573 0.613 -0.026
H 2.012 0.473 -1.601
H -0.606 1.357 -2.728
H -1.345 -0.266 -2.853